## Calculated electron affinities of radicals (gas phase, 298.15 K, ±3 kJ/mol)

radical,anion,electron affinity (kJ/mol)
CC(C)(C)CC(C)(C)C1(C(F)(F)F)CCNc2n[nH]nc2C1[N]O,CC(C)(C)CC(C)(C)C1(C(F)(F)F)CCNc2n[nH]nc2C1[N-]O,109.6
CC(C)(C)CC(C)(C)C1(C(F)(F)F)CCNc2n[nH]nc2C1N[O],CC(C)(C)CC(C)(C)C1(C(F)(F)F)CCNc2n[nH]nc2C1N[O-],128.9
CC(C)(C)CC(C)(C)C1(C(F)(F)F)CC[N]c2n[nH]nc2C1NO,CC(C)(C)CC(C)(C)C1(C(F)(F)F)CC[N-]c2n[nH]nc2C1NO,184.8
CC(C)(C)CC(C)(C)C1(C(F)(F)F)CCNC2=N[N]N=C2C1NO,CC(C)(C)CC(C)(C)C1(C(F)(F)F)CCNc2n[n-]nc2C1NO,282.6